Proton affinity by substituent, computed (isolated molecules, 298.15 K, machine-learned potential, ±2 kJ/mol):

substituent: molecule | product | proton affinity (kJ/mol)
- H: CC(N)(C#N)C=O | CC([NH3+])(C#N)C=O | 843
- 4-cyanophenyl: N#Cc1ccc(CC(N)(C#N)C=O)cc1 | N#Cc1ccc(CC([NH3+])(C#N)C=O)cc1 | 844
- cyanomethyl: N#CCCC(N)(C#N)C=O | N#CCCC([NH3+])(C#N)C=O | 852
- fluoromethyl: N#CC(N)(C=O)CCF | N#CC([NH3+])(C=O)CCF | 860
- dihydroxyboryl: N#CC(N)(C=O)CB(O)O | N#CC([NH3+])(C=O)CB(O)O | 875
- 4-aminophenyl: N#CC(N)(C=O)Cc1ccc(N)cc1 | N#CC([NH3+])(C=O)Cc1ccc(N)cc1 | 894
- 2-oxopropyl: CC(=O)CCC(N)(C#N)C=O | CC(=O)CCC([NH3+])(C#N)C=O | 910